Calculated reaction enthalpies from bond strengths (isolated molecules, 298.15 K, bond dissociation enthalpies in kcal/mol, from a machine-learned potential, ±0.5 kcal/mol)

C#Cc1nc(S)cs1 + Cl → C#Cc1nc(Cl)cs1 + S: ΔH 5.0 kcal/mol
  broken: C-S in C#Cc1nc(S)cs1 89.5, Cl-H in Cl 103.0
  formed: C-Cl in C#Cc1nc(Cl)cs1 96.6, S-H in S 90.9

C#Cc1nccs1 + N → C#CN + c1cscn1: ΔH 11.4 kcal/mol
  broken: C-C in C#Cc1nccs1 136.7, N-H in N 107.2
  formed: C-N in C#CN 120.8, C-H in c1cscn1 111.7

C=Cc1csc(C=C)n1 + O → C=Cc1nc(O)cs1 + C=C: ΔH 12.5 kcal/mol
  broken: C-C in C=Cc1csc(C=C)n1 119.9, O-H in O 118.6
  formed: C-O in C=Cc1nc(O)cs1 115.5, C-H in C=C 110.5